Calculated proton affinities of CC(N)c1nn[nH]n1 (gas phase, 298.15 K, machine-learned potential, ±0.5 kcal/mol):

{"ion_formed": "CC([NH3+])c1nn[nH]n1", "atom": "N", "proton_affinity_kcal_per_mol": 218.1}
{"ion_formed": "CC(N)c1n[nH]n[nH+]1", "atom": "N", "proton_affinity_kcal_per_mol": 213.3}
{"ion_formed": "CC(N)c1nn[nH][nH+]1", "atom": "N", "proton_affinity_kcal_per_mol": 199.5}
{"ion_formed": "CC(N)c1n[nH][nH+]n1", "atom": "N", "proton_affinity_kcal_per_mol": 190.3}